# Calculated isomers (isolated molecules, 298.15 K)

## C9H10ClNO3 (±3 kJ/mol)

isomer	ΔH relative to the lowest isomer listed (kJ/mol)
C#C[C@]1(Cl)C[C@H](/C=N/O)[C@H]1C(=O)OC	65.9
CCCOc1cccc([N+](=O)[O-])c1Cl	0.0

## C8H7FOS (±0.9 kJ/mol)

isomer	ΔH relative to the lowest isomer listed (kJ/mol)
O=C[C@H](F)/C=C\c1cccs1	5.8
O=C[C@H](F)/C=C/c1cccs1	0.0

## C16H17N3OSi (±1.3 kJ/mol)

isomer	ΔH relative to the lowest isomer listed (kJ/mol)
C[Si](C)(C)/C(=N\O)c1cccc2c1ccc1ncncc12	2.7
C[Si](C)(C)/C(=N/O)c1cccc2c1ccc1ncncc12	0.0

## C9H14N2OS (±2 kJ/mol)

isomer	ΔH relative to the lowest isomer listed (kJ/mol)
C#C[C@H]1N[C@H](N)S[C@H](C)[C@]1(C)C=O	196.6
N[C@]1(Oc2cccs2)CCCNC1	50.6
CC[C@H](N)CSc1ccncc1O	0.0

## C4H7BFNO3 (±1.9 kJ/mol)

isomer	ΔH relative to the lowest isomer listed (kJ/mol)
O=C(CCF)/N=C/B(O)O	15.2
O=C1N[C@H](B(O)O)[C@@H]1CF	0.0

## C13H16F2N2S2 (±1.2 kJ/mol)

isomer	ΔH relative to the lowest isomer listed (kJ/mol)
C[C@H]1CCS[C@H]1C[C@H]1CSc2c(C(F)F)ncnc21	7.1
C[C@H]1CCS[C@H]1C[C@@H]1CSc2c(C(F)F)ncnc21	4.7
C[C@H]1CCS[C@@H]1C[C@@H]1CSc2c(C(F)F)ncnc21	2.0
C[C@H]1CCS[C@@H]1C[C@H]1CSc2c(C(F)F)ncnc21	0.0

## C12H16O2 (±1 kJ/mol)

isomer	ΔH relative to the lowest isomer listed (kJ/mol)
CO[C@H]1C[C@@H](Cc2ccccc2)CO1	0.9
CO[C@H]1C[C@H](Cc2ccccc2)CO1	0.0

## C10H11N3O (±3 kJ/mol)

isomer	ΔH relative to the lowest isomer listed (kJ/mol)
CO/C(CC#N)=N/Cc1ccncc1	165.7
CN(Cc1ccncc1)C(=O)CC#N	90.1
CC(=O)N[C@H](C#N)Cc1ccncc1	52.3
N#CCCC(=O)NCc1ccncc1	50.0
N#C[C@H](CC(N)=O)c1ccc(N)cc1	0.0